**Isomers of C54 with a closed shell (from a machine-learned potential, ±17 kJ/mol), calculated**

- C54 no. 411: pairs of pentagons that share an edge 8, roundness (shortest over longest axis) 0.71, energy above the lowest C54 cage with a closed shell 398 kJ/mol
- C54 no. 441: pairs of pentagons that share an edge 8, roundness (shortest over longest axis) 0.75, energy above the lowest C54 cage with a closed shell 366 kJ/mol
- C54 no. 225: pairs of pentagons that share an edge 9, roundness (shortest over longest axis) 0.68, energy above the lowest C54 cage with a closed shell 491 kJ/mol
- C54 no. 10: pairs of pentagons that share an edge 13, roundness (shortest over longest axis) 0.55, energy above the lowest C54 cage with a closed shell 810 kJ/mol
- C54 no. 551: pairs of pentagons that share an edge 6, roundness (shortest over longest axis) 0.82, energy above the lowest C54 cage with a closed shell 147 kJ/mol
- C54 no. 549: pairs of pentagons that share an edge 6, roundness (shortest over longest axis) 0.83, energy above the lowest C54 cage with a closed shell 176 kJ/mol
- C54 no. 324: pairs of pentagons that share an edge 8, roundness (shortest over longest axis) 0.80, energy above the lowest C54 cage with a closed shell 363 kJ/mol
- C54 no. 282: pairs of pentagons that share an edge 9, roundness (shortest over longest axis) 0.73, energy above the lowest C54 cage with a closed shell 444 kJ/mol

**Isomers of C58 with a closed shell (from a machine-learned potential, ±17 kJ/mol)**

- C58 no. 69: pairs of pentagons that share an edge 11, roundness (shortest over longest axis) 0.57, energy above the lowest C58 cage with a closed shell 656 kJ/mol
- C58 no. 463: pairs of pentagons that share an edge 8, roundness (shortest over longest axis) 0.66, energy above the lowest C58 cage with a closed shell 408 kJ/mol
- C58 no. 475: pairs of pentagons that share an edge 10, roundness (shortest over longest axis) 0.76, energy above the lowest C58 cage with a closed shell 535 kJ/mol
- C58 no. 251: pairs of pentagons that share an edge 9, roundness (shortest over longest axis) 0.63, energy above the lowest C58 cage with a closed shell 460 kJ/mol
- C58 no. 982: pairs of pentagons that share an edge 5, roundness (shortest over longest axis) 0.75, energy above the lowest C58 cage with a closed shell 145 kJ/mol
- C58 no. 981: pairs of pentagons that share an edge 7, roundness (shortest over longest axis) 0.70, energy above the lowest C58 cage with a closed shell 377 kJ/mol
- C58 no. 1050: pairs of pentagons that share an edge 6, roundness (shortest over longest axis) 0.81, energy above the lowest C58 cage with a closed shell 161 kJ/mol
- C58 no. 20: pairs of pentagons that share an edge 12, roundness (shortest over longest axis) 0.59, energy above the lowest C58 cage with a closed shell 731 kJ/mol
- C58 no. 899: pairs of pentagons that share an edge 7, roundness (shortest over longest axis) 0.73, energy above the lowest C58 cage with a closed shell 277 kJ/mol
- C58 no. 294: pairs of pentagons that share an edge 9, roundness (shortest over longest axis) 0.63, energy above the lowest C58 cage with a closed shell 432 kJ/mol
- C58 no. 106: pairs of pentagons that share an edge 11, roundness (shortest over longest axis) 0.61, energy above the lowest C58 cage with a closed shell 690 kJ/mol
- C58 no. 882: pairs of pentagons that share an edge 7, roundness (shortest over longest axis) 0.70, energy above the lowest C58 cage with a closed shell 330 kJ/mol
- C58 no. 830: pairs of pentagons that share an edge 7, roundness (shortest over longest axis) 0.72, energy above the lowest C58 cage with a closed shell 249 kJ/mol
- C58 no. 986: pairs of pentagons that share an edge 5, roundness (shortest over longest axis) 0.76, energy above the lowest C58 cage with a closed shell 120 kJ/mol
- C58 no. 983: pairs of pentagons that share an edge 7, roundness (shortest over longest axis) 0.72, energy above the lowest C58 cage with a closed shell 324 kJ/mol
- C58 no. 917: pairs of pentagons that share an edge 7, roundness (shortest over longest axis) 0.79, energy above the lowest C58 cage with a closed shell 292 kJ/mol
- C58 no. 172: pairs of pentagons that share an edge 10, roundness (shortest over longest axis) 0.58, energy above the lowest C58 cage with a closed shell 611 kJ/mol
- C58 no. 44: pairs of pentagons that share an edge 10, roundness (shortest over longest axis) 0.59, energy above the lowest C58 cage with a closed shell 622 kJ/mol
- C58 no. 1159: pairs of pentagons that share an edge 6, roundness (shortest over longest axis) 0.84, energy above the lowest C58 cage with a closed shell 200 kJ/mol
- C58 no. 801: pairs of pentagons that share an edge 7, roundness (shortest over longest axis) 0.67, energy above the lowest C58 cage with a closed shell 356 kJ/mol
- C58 no. 466: pairs of pentagons that share an edge 8, roundness (shortest over longest axis) 0.67, energy above the lowest C58 cage with a closed shell 409 kJ/mol
- C58 no. 576: pairs of pentagons that share an edge 7, roundness (shortest over longest axis) 0.73, energy above the lowest C58 cage with a closed shell 295 kJ/mol
- C58 no. 1132: pairs of pentagons that share an edge 5, roundness (shortest over longest axis) 0.78, energy above the lowest C58 cage with a closed shell 112 kJ/mol
- C58 no. 464: pairs of pentagons that share an edge 7, roundness (shortest over longest axis) 0.72, energy above the lowest C58 cage with a closed shell 279 kJ/mol
- C58 no. 372: pairs of pentagons that share an edge 11, roundness (shortest over longest axis) 0.63, energy above the lowest C58 cage with a closed shell 684 kJ/mol
- C58 no. 1063: pairs of pentagons that share an edge 6, roundness (shortest over longest axis) 0.72, energy above the lowest C58 cage with a closed shell 248 kJ/mol
- C58 no. 373: pairs of pentagons that share an edge 11, roundness (shortest over longest axis) 0.63, energy above the lowest C58 cage with a closed shell 619 kJ/mol
- C58 no. 1178: pairs of pentagons that share an edge 5, roundness (shortest over longest axis) 0.81, energy above the lowest C58 cage with a closed shell 87 kJ/mol
- C58 no. 55: pairs of pentagons that share an edge 11, roundness (shortest over longest axis) 0.60, energy above the lowest C58 cage with a closed shell 609 kJ/mol
- C58 no. 46: pairs of pentagons that share an edge 10, roundness (shortest over longest axis) 0.57, energy above the lowest C58 cage with a closed shell 680 kJ/mol